Calculated bonds broken and formed (gas phase, 298.15 K, bond dissociation enthalpies in kcal/mol, from a machine-learned potential, ±0.7 kcal/mol):

COC(=O)C1CCC1c1ccc([N+](=O)[O-])cc1 + hydrogen fluoride (F) -> O=[N+]([O-])c1ccc(F)cc1 + methoxycarbonylcyclobutane (COC(=O)C1CCC1): ΔH 15.3 kcal/mol
  broken: C-C in COC(=O)C1CCC1c1ccc([N+](=O)[O-])cc1 106.1, F-H in hydrogen fluoride (F) 136.3
  formed: C-F in O=[N+]([O-])c1ccc(F)cc1 126.6, C-H in methoxycarbonylcyclobutane (COC(=O)C1CCC1) 100.5